Bond dissociation enthalpy by substituent (computed, isolated molecules, 298.15 K, machine-learned potential, ±1.9 kJ/mol)

substituent    molecule      product                  bond dissociation enthalpy (kJ/mol)
mercapto       COCCCS        [CH2]COC + [CH2]S        354.2
acetyl         COCCCC(C)=O   [CH2]COC + [CH2]C(C)=O   358.2
hydroxy        COCCCO        [CH2]COC + [CH2]O        372.6
acetoxy        COCCCOC(C)=O  [CH2]COC + [CH2]OC(C)=O  379.4
hydroxymethyl  COCCCCO       [CH2]COC + [CH2]CO       385.3

substituent     molecule         product                   bond dissociation enthalpy (kJ/mol)
vinyl           C=CCCCCF         C=CCCC[CH]F + [H]         415.4
aminomethyl     NCCCCCF          NCCCC[CH]F + [H]          416.3
ethyl           CCCCCCF          CCCCC[CH]F + [H]          416.6
methyl          CCCCCF           CCCC[CH]F + [H]           416.6
methylsulfonyl  CS(=O)(=O)CCCCF  CS(=O)(=O)CCC[CH]F + [H]  417.1

substituent  molecule             product                  bond dissociation enthalpy (kJ/mol)
ethynyl      C#CC(CC#N)C(=O)O     C#C[CH]CC#N + O=[C]O     327.4
carboxy      N#CCC(C(=O)O)C(=O)O  N#CC[CH]C(=O)O + O=[C]O  348.2
amino        N#CCC(N)C(=O)O       N#CC[CH]N + O=[C]O       352.1
aminomethyl  N#CCC(CN)C(=O)O      N#CC[CH]CN + O=[C]O      387.6
H            N#CCCC(=O)O          [CH2]CC#N + O=[C]O       390.6